Reaction thermochemistry (calculated, gas phase, 298.15 K, from a machine-learned potential, ±0.6 kcal/mol):

reaction: ΔH (kcal/mol); ΔG (kcal/mol); log10 K
- SN1CCNCC1 + ClCl → SN1CCNCC1Cl + Cl: -37.6; -37.2; 27.2
- SN1CCNCC1 + ClCl → SN1CCNC(Cl)C1 + Cl: -36.7; -36.4; 26.7
- CCOCC(F)(F)F + ClCl → FC(F)(F)COCCCl + Cl: -26.7; -26.2; 19.2
- CCOCC(F)(F)F + ClCl → CC(Cl)OCC(F)(F)F + Cl: -33.9; -32.6; 23.9
- CCOCC(F)(F)F + C → CC + COCC(F)(F)F: 6.0; 5.3; -3.9
- CC(=O)c1ccc([N+](=O)[O-])cc1 + NO → CC(=NO)c1ccc([N+](=O)[O-])cc1 + O: -11.1; -9.8; 7.2
- CC(=O)c1ccc([N+](=O)[O-])cc1 + ClCl → O=C(CCl)c1ccc([N+](=O)[O-])cc1 + Cl: -23.6; -22.9; 16.8
- CC(=O)c1ccc([N+](=O)[O-])cc1 + O[N+](=O)[O-] → CC(=O)c1ccc([N+](=O)[O-])c([N+](=O)[O-])c1 + O: -18.6; -17.1; 12.5
- CC(=O)c1ccc([N+](=O)[O-])cc1 + ClCl → CC(=O)c1ccc([N+](=O)[O-])cc1Cl + Cl: -24.0; -23.3; 17.1
- CC(=O)c1ccc([N+](=O)[O-])cc1 + O[N+](=O)[O-] → CC(=O)c1ccc([N+](=O)[O-])cc1[N+](=O)[O-] + O: -21.7; -20.5; 15.0
- CC(=O)c1ccc([N+](=O)[O-])cc1 + [H][H] → CC(O)c1ccc([N+](=O)[O-])cc1: -13.6; -4.8; 3.5
- CC(=O)c1ccc([N+](=O)[O-])cc1 + CO → COC(C)(O)c1ccc([N+](=O)[O-])cc1: -8.6; 4.7; -3.4
- CC(=O)c1ccc([N+](=O)[O-])cc1 + O → CC(O)(O)c1ccc([N+](=O)[O-])cc1: -4.3; 7.5; -5.5
- CSCOC=O + OO → CSCOC(=O)O + O: -81.2; -79.9; 58.6
- CSCOC=O + ClCl → CSC(Cl)OC=O + Cl: -27.8; -27.0; 19.8
- CSCOC=O + OO → CS(=O)COC=O + O: -49.1; -47.6; 34.9
- CSCOC=O + O → CSCO + O=CO: 1.2; 0.1; -0.0
- CSCOC=O + ClCl → O=COCSCCl + Cl: -27.7; -26.5; 19.5